**Computed enthalpies of isomers (isolated molecules, 298.15 K)**

C6H13NOS (±0.19 kcal/mol):

{"isomer": "COCCN(C)/C=C/S", "enthalpy_above_the_lowest_of_these_kcal_per_mol": 0.0}
{"isomer": "COCCN(C)/C=C\\S", "enthalpy_above_the_lowest_of_these_kcal_per_mol": 2.9}

C5H5ClN2O (±0.4 kcal/mol):

{"isomer": "Nc1cc(O)cc(Cl)n1", "enthalpy_above_the_lowest_of_these_kcal_per_mol": 0.0}
{"isomer": "OCc1nccc(Cl)n1", "enthalpy_above_the_lowest_of_these_kcal_per_mol": 13.8}
{"isomer": "OCc1ncc(Cl)cn1", "enthalpy_above_the_lowest_of_these_kcal_per_mol": 17.3}
{"isomer": "COc1ncc(Cl)cn1", "enthalpy_above_the_lowest_of_these_kcal_per_mol": 18.8}
{"isomer": "OCc1cnc(Cl)nc1", "enthalpy_above_the_lowest_of_these_kcal_per_mol": 20.1}
{"isomer": "OCc1cnc(Cl)cn1", "enthalpy_above_the_lowest_of_these_kcal_per_mol": 21.0}
{"isomer": "COc1cnc(Cl)cn1", "enthalpy_above_the_lowest_of_these_kcal_per_mol": 23.0}
{"isomer": "COc1cnc(Cl)nc1", "enthalpy_above_the_lowest_of_these_kcal_per_mol": 27.5}